Conformers of CO/C=C\NC(C)=O, calculated (gas phase, atoms numbered as in the SMILES, hydrogens last, ±0.004 eV):

conformer: shape | energy above the lowest (eV)
1: C1-O2-C3-C4 -173°; C3-C4-N5-C6 180°; C4-N5-C6-C7 -179° | 0.000
2: C1-O2-C3-C4 167°; C3-C4-N5-C6 -179°; C4-N5-C6-C7 0° | 0.088
3: C1-O2-C3-C4 2°; C3-C4-N5-C6 179°; C4-N5-C6-C7 178° | 0.243
4: C1-O2-C3-C4 -1°; C3-C4-N5-C6 179°; C4-N5-C6-C7 1° | 0.305